Distorted molecules, calculated positions (Å) and forces (eV/Å, ±0.009). Atoms in the order of the SMILES, hydrogens last

COCCC(=O)/N=C/OC(C)=O

Energy above the relaxed shape: 1.977 eV

Positions:
C1 0.664 2.439 -0.631
O2 1.143 1.186 -1.213
C3 0.203 0.652 -2.200
C4 0.826 -0.617 -2.678
C5 0.921 -1.513 -1.512
O6 1.983 -2.287 -1.422
N7 -0.109 -1.592 -0.618
C8 0.070 -1.155 0.583
O9 -0.920 -1.234 1.478
C10 -0.796 -0.414 2.609
C11 -1.894 -0.853 3.644
O12 0.207 0.291 2.833
H13 0.591 3.183 -1.414
H14 -0.296 2.180 -0.155
H15 1.412 2.653 0.094
H16 -0.777 0.535 -1.817
H17 0.229 1.397 -3.092
H18 0.047 -1.131 -3.390
H19 1.746 -0.570 -3.151
H20 1.101 -0.705 0.844
H21 -1.797 -1.833 3.895
H22 -2.686 -0.625 3.040
H23 -1.794 -0.199 4.373

Forces:
C1 -0.216 -2.442 -0.728
O2 -1.255 0.214 -0.377
C3 2.953 3.015 -1.879
C4 -4.288 -1.491 -0.083
C5 5.870 -4.262 0.243
O6 -4.420 3.007 0.037
N7 -0.943 0.633 1.994
C8 2.598 0.175 -2.454
O9 -0.203 0.897 0.570
C10 3.463 -0.685 2.192
C11 2.659 1.382 -4.731
O12 -3.518 -1.636 -1.087
H13 -0.192 0.305 0.060
H14 0.199 0.719 -0.090
H15 0.336 0.576 0.588
H16 -0.954 -0.113 0.489
H17 -0.552 -0.986 1.394
H18 1.406 0.890 1.028
H19 1.631 0.416 -0.773
H20 -2.006 -0.602 0.193
H21 0.238 -2.670 0.533
H22 -2.973 -0.002 -0.807
H23 0.169 2.661 3.687

Bond to hydrogen, length, relaxed length, force on H away from its neighbour:
C1–H13 1.083 1.095 0.179
C1–H14 1.102 1.094 -0.381
C1–H15 1.063 1.085 0.753
C3–H16 1.059 1.095 1.073
C3–H17 1.162 1.095 -1.714
C4–H18 1.174 1.091 -1.946
C4–H19 1.036 1.087 1.821
C8–H20 1.155 1.085 -1.982
C11–H21 1.016 1.088 2.729
C11–H22 1.022 1.088 2.781
C11–H23 0.984 1.083 4.515

COC/C=C/Cl

Energy above the relaxed shape: 4.862 eV

Positions:
C1 1.928 -0.443 1.012
O2 0.713 0.272 0.320
C3 -0.198 -0.682 -0.004
C4 -1.328 0.065 -0.651
C5 -1.452 1.259 -0.960
Cl6 -2.447 2.141 -1.809
H7 2.637 0.288 1.189
H8 2.209 -1.290 0.484
H9 1.449 -0.800 2.008
H10 -0.651 -0.934 1.106
H11 -0.107 -1.354 -0.475
H12 -2.194 -0.351 -0.964
H13 -0.408 1.950 -0.841

Forces:
C1 -5.548 0.824 1.749
O2 5.125 -1.111 0.308
C3 -7.129 16.789 14.305
C4 0.360 -4.212 1.328
C5 8.592 6.978 1.122
Cl6 -4.030 1.977 -2.474
H7 1.407 1.231 0.069
H8 0.738 -1.196 -1.266
H9 1.037 0.550 -1.437
H10 0.632 -0.584 -2.488
H11 4.061 -16.366 -11.010
H12 -2.545 -3.059 -0.479
H13 -2.699 -1.819 0.272

Bond to hydrogen, length, relaxed length, force on H away from its neighbour:
C1–H7 1.034 1.086 1.848
C1–H8 1.037 1.093 1.822
C1–H9 1.161 1.095 -1.829
C3–H10 1.225 1.099 -2.368
C3–H11 0.826 1.098 20.049
C4–H12 1.010 1.082 3.589
C5–H13 1.258 1.076 -3.214

C#C[C@@H]1N[C@H]1C(F)(F)F

Energy above the relaxed shape: 0.359 eV

Positions:
C1 0.682 -2.480 -1.476
C2 0.698 -1.489 -0.857
C3 0.747 -0.397 -0.009
N4 0.156 -0.381 1.273
C5 -0.525 0.380 0.214
C6 -0.563 1.855 0.415
F7 -1.512 2.235 1.275
F8 0.632 2.315 0.862
F9 -0.831 2.472 -0.755
H10 0.670 -3.378 -2.101
H11 1.686 0.255 -0.079
H12 -0.333 -1.279 1.477
H13 -1.418 -0.011 -0.219

Forces:
C1 -0.089 -4.439 -3.060
C2 0.084 1.333 1.124
C3 1.760 3.890 -0.347
N4 -1.337 -1.024 1.421
C5 0.527 -0.584 0.655
C6 0.832 0.559 -0.240
F7 0.274 -0.147 -0.044
F8 -0.913 -0.104 -0.242
F9 0.161 -0.149 0.400
H10 -0.001 0.985 0.709
H11 -1.331 -1.132 0.110
H12 0.429 1.055 -0.288
H13 -0.398 -0.244 -0.196

Bond to hydrogen, length, relaxed length, force on H away from its neighbour:
C1–H10 1.094 1.062 -1.213
C3–H11 1.145 1.081 -1.742
N4–H12 1.043 1.013 -1.166
C5–H13 1.067 1.081 0.502

C#CCC[C@@H](C#N)c1ccc([N+](=O)[O-])cc1

Energy above the relaxed shape: 6.299 eV

Positions:
C1 0.181 2.581 -3.074
C2 0.975 1.674 -2.548
C3 1.475 0.471 -2.044
C4 0.608 -0.782 -2.025
C5 -0.546 -0.603 -1.484
C6 -1.476 -1.814 -1.693
N7 -2.076 -2.810 -1.857
C8 -0.582 -0.246 0.140
C9 -0.634 0.893 0.461
C10 -0.422 1.242 1.842
C11 -0.118 0.051 2.696
N12 -0.084 0.298 4.229
O13 0.113 -0.575 4.928
O14 -0.039 1.419 4.540
C15 -0.183 -1.243 2.320
C16 -0.275 -1.495 0.987
H17 -0.233 3.510 -3.363
H18 2.424 0.275 -2.498
H19 1.906 0.653 -0.775
H20 0.551 -0.992 -3.111
H21 1.337 -1.646 -1.712
H22 -1.266 0.085 -1.860
H23 -0.793 1.821 -0.143
H24 -0.373 2.094 2.406
H25 0.062 -2.067 3.060
H26 -0.270 -2.451 0.548

Forces:
C1 4.691 -5.141 3.165
C2 -5.877 6.309 -3.467
C3 2.972 -0.557 5.044
C4 11.359 -1.699 -6.135
C5 -12.058 -1.090 7.246
C6 0.307 -1.358 0.304
N7 0.802 1.696 0.217
C8 2.150 -17.546 -6.376
C9 -0.533 15.776 5.782
C10 1.110 -6.572 1.534
C11 -2.234 4.769 0.317
N12 0.836 1.601 -6.489
O13 0.530 -6.542 4.244
O14 -0.594 5.401 1.240
C15 1.453 -3.183 0.363
C16 -1.345 4.219 -1.254
H17 -0.147 0.253 -0.211
H18 0.523 -0.402 -0.435
H19 -1.384 -0.230 -3.485
H20 -0.495 -0.199 0.258
H21 -1.779 1.422 0.209
H22 0.435 1.631 -0.925
H23 0.061 -1.363 -0.174
H24 -0.192 2.484 0.427
H25 -0.606 1.200 -0.899
H26 0.015 -0.882 -0.499

Bond to hydrogen, length, relaxed length, force on H away from its neighbour:
C1–H17 1.057 1.061 0.338
C3–H18 1.070 1.090 0.722
C3–H19 1.352 1.092 -3.742
C4–H20 1.108 1.090 -0.190
C4–H21 1.173 1.091 -2.097
C5–H22 1.064 1.091 1.087
C9–H23 1.119 1.082 -1.045
C10–H24 1.023 1.079 2.295
C15–H25 1.134 1.078 -1.589
C16–H26 1.052 1.082 1.010

O=[N+]([O-])c1ccc(COCCCO)cc1

Energy above the relaxed shape: 1.136 eV

Positions:
O1 -0.871 4.809 -0.557
N2 0.066 4.432 0.131
O3 0.686 5.136 0.913
C4 0.604 2.973 0.098
C5 1.550 2.578 0.757
C6 1.924 1.245 0.639
C7 1.238 0.385 -0.215
C8 1.662 -1.058 -0.352
O9 0.565 -1.946 -0.407
C10 -0.104 -2.069 0.846
C11 -1.371 -2.871 0.645
C12 -2.317 -2.224 -0.355
O13 -1.876 -2.365 -1.694
C14 0.157 0.868 -0.954
C15 -0.232 2.195 -0.848
H16 2.062 3.259 1.418
H17 2.753 0.871 1.225
H18 2.207 -1.200 -1.284
H19 2.326 -1.329 0.475
H20 0.566 -2.553 1.563
H21 -0.351 -1.073 1.227
H22 -1.127 -3.880 0.309
H23 -1.868 -2.954 1.614
H24 -3.297 -2.695 -0.305
H25 -2.445 -1.165 -0.101
H26 -0.927 -2.212 -1.683
H27 -0.388 0.201 -1.607
H28 -1.063 2.591 -1.410

Forces:
O1 0.441 -0.701 0.159
N2 1.251 -0.456 0.880
O3 -0.130 0.427 0.040
C4 -11.807 3.911 -8.572
C5 7.509 -2.220 5.522
C6 0.197 -1.531 -0.303
C7 0.785 0.160 0.750
C8 0.031 0.031 0.018
O9 -0.012 -0.011 0.002
C10 -0.014 -0.010 -0.004
C11 0.036 0.008 0.005
C12 -0.033 -0.025 -0.015
O13 -0.043 -0.005 0.000
C14 -0.782 0.720 -0.442
C15 2.207 -0.495 1.670
H16 0.158 -0.040 0.105
H17 -0.007 -0.028 -0.011
H18 -0.006 -0.006 -0.024
H19 0.006 0.006 -0.009
H20 0.006 -0.004 0.006
H21 -0.004 0.014 0.007
H22 -0.005 -0.004 0.000
H23 -0.009 0.000 -0.004
H24 0.023 0.010 -0.004
H25 -0.006 0.015 0.009
H26 0.044 0.012 0.003
H27 0.001 -0.058 -0.013
H28 0.161 0.280 0.224

Bond to hydrogen, length, relaxed length, force on H away from its neighbour:
C5–H16 1.078 1.078 0.114
C6–H17 1.082 1.082 -0.002
C8–H18 1.089 1.089 0.018
C8–H19 1.095 1.095 -0.005
C10–H20 1.094 1.094 0.009
C10–H21 1.095 1.095 0.016
C11–H22 1.091 1.091 0.003
C11–H23 1.092 1.092 0.001
C12–H24 1.088 1.088 -0.025
C12–H25 1.097 1.097 0.017
O13–H26 0.961 0.961 0.045
C14–H27 1.081 1.081 0.043
C15–H28 1.079 1.079 -0.138

CC(C)(C)c1cc(CO)no1

Energy above the relaxed shape: 0.342 eV

Positions:
C1 2.283 -0.541 0.183
C2 0.916 -1.156 -0.074
C3 0.926 -1.711 -1.505
C4 0.684 -2.283 0.898
C5 -0.116 -0.092 0.037
C6 -0.099 1.188 0.379
C7 -1.465 1.612 0.286
C8 -2.121 2.937 0.514
O9 -2.921 3.307 -0.613
N10 -2.221 0.599 -0.099
O11 -1.389 -0.480 -0.264
H12 3.069 -1.297 0.142
H13 2.324 -0.107 1.246
H14 2.536 0.229 -0.499
H15 1.700 -2.466 -1.605
H16 -0.020 -2.157 -1.765
H17 1.121 -0.890 -2.219
H18 -0.302 -2.767 0.735
H19 0.645 -1.891 1.914
H20 1.389 -3.066 0.770
H21 0.711 1.851 0.602
H22 -2.689 2.915 1.380
H23 -1.343 3.698 0.628
H24 -3.447 2.597 -0.872

Forces:
C1 0.158 -0.045 2.561
C2 0.798 0.005 -0.918
C3 0.028 0.640 -0.303
C4 -2.072 0.076 0.419
C5 -0.407 -1.898 -0.386
C6 -0.588 2.140 0.328
C7 -0.223 -1.198 -0.339
C8 1.138 0.108 -2.274
O9 1.600 2.096 0.986
N10 -0.132 0.817 0.262
O11 0.594 0.160 0.209
H12 -0.130 -0.082 -0.077
H13 -0.040 -0.512 -1.453
H14 0.112 0.800 -0.730
H15 0.137 -0.032 -0.014
H16 -0.324 -0.136 -0.040
H17 -0.014 -0.419 0.225
H18 0.408 0.415 -0.046
H19 0.344 -0.232 0.100
H20 0.951 -0.462 0.112
H21 0.306 -0.193 0.140
H22 -1.206 -0.068 1.777
H23 -0.251 -0.051 -0.106
H24 -1.185 -1.928 -0.438

Bond to hydrogen, length, relaxed length, force on H away from its neighbour:
C1–H12 1.091 1.090 -0.034
C1–H13 1.149 1.091 -1.539
C1–H14 1.059 1.090 1.078
C3–H15 1.086 1.090 0.121
C3–H16 1.078 1.088 0.350
C3–H17 1.105 1.090 -0.459
C4–H18 1.110 1.089 -0.536
C4–H19 1.090 1.090 -0.003
C4–H20 1.061 1.090 0.959
C6–H21 1.070 1.074 0.141
C8–H22 1.036 1.093 2.148
C8–H23 1.094 1.087 -0.225
O9–H24 0.921 0.961 2.287